Calculated isomers of C13H23N3O3S (isolated molecules, 298.15 K, ±0.3 kcal/mol):

isomer                                                         ΔH relative to the lowest isomer listed (kcal/mol)
NS(=O)(=O)[C@@H]1CNC[C@@H](C(=O)N[C@H]2C[C@@H]3CCC[C@@H]32)C1  0.0
NS(=O)(=O)[C@@H]1CNC[C@@H](C(=O)N[C@@H]2C[C@H]3CCC[C@H]32)C1   2.2
NS(=O)(=O)[C@@H]1CNC[C@@H](C(=O)N[C@@H]2C[C@@H]3CCC[C@H]32)C1  20.2
NS(=O)(=O)[C@@H]1CNC[C@@H](C(=O)N[C@@H]2C[C@H]3CCC[C@@H]32)C1  22.6